## Proton affinities, computed (gas phase, 298.15 K, machine-learned potential, ±0.4 kcal/mol)

### NCc1cc(CO)on1

ion formed	atom	proton affinity (kcal/mol)
[NH3+]Cc1cc(CO)on1	N	219.8
NCc1cc(CO)o[nH+]1	N	218.3
NCc1cc(C[OH2+])on1	O	183.6

### NCc1cc(N)no1

ion formed	atom	proton affinity (kcal/mol)
NCc1cc(N)[nH+]o1	N	219.5
Nc1cc(C[NH3+])on1	N	214.6
NCc1cc([NH3+])no1	N	202.7

### NCc1ccno1

ion formed	atom	proton affinity (kcal/mol)
[NH3+]Cc1ccno1	N	211.4
NCc1cc[nH+]o1	N	209.5

### Nc1cc(Br)on1

ion formed	atom	proton affinity (kcal/mol)
Nc1cc(Br)o[nH+]1	N	210.5
[NH3+]c1cc(Br)on1	N	194.9